Computed isomers (gas phase, 298.15 K, machine-learned potential, ±0.2 kcal/mol)

**C9H11NS**

| isomer | enthalpy above the lowest of these (kcal/mol) |
| --- | --- |
| C=C(C)[C@@H]1N[C@H]1c1cccs1 | 0.7 |
| C=C(C)[C@@H]1N[C@@H]1c1cccs1 | 0.0 |

**C9H13NO**

| isomer | enthalpy above the lowest of these (kcal/mol) |
| --- | --- |
| N#C[C@@H]1CC[C@H]2CCOC[C@@H]21 | 1.7 |
| N#C[C@@H]1CC[C@@H]2CCOC[C@@H]21 | 1.6 |
| N#C[C@@H]1CC[C@@H]2CCOC[C@H]21 | 1.6 |
| N#C[C@@H]1CC[C@H]2CCOC[C@H]21 | 0.0 |

**C11H13FN4O4S**

| isomer | enthalpy above the lowest of these (kcal/mol) |
| --- | --- |
| NC(=O)c1ccccc1NS(=O)(=O)[C@@H]1NC[C@H](C(=O)F)N1 | 1.1 |
| NC(=O)c1ccccc1NS(=O)(=O)[C@@H]1NC[C@@H](C(=O)F)N1 | 0.0 |

**C5H7NO3**

| isomer | enthalpy above the lowest of these (kcal/mol) |
| --- | --- |
| C[C@@H]1C(=O)NC(=O)[C@@H]1O | 0.9 |
| C[C@@H]1C(=O)NC(=O)[C@H]1O | 0.0 |